Calculated isomers of C11H13NO3 (isolated molecules, 298.15 K, machine-learned potential, ±0.03 eV):

| isomer | enthalpy above the lowest of these (eV) |
| --- | --- |
| Cc1ccc([C@H](N[C@@H]2CO2)C(=O)O)cc1 | 1.140 |
| N=C(Cc1ccccc1)OCCC(=O)O | 0.000 |
| COc1ccc(CC(=O)NCC=O)cc1 | 0.698 |